**Calculated enthalpies of homolysis (gas phase, 298.15 K, machine-learned potential, ±0.5 kcal/mol)**

**COC(=O)c1ccc(SC)o1**

bond	radicals formed	enthalpy of homolysis (kcal/mol)
C-S	COC(=O)c1ccc([S])o1 + [CH3] (methyl radical)	61.2
C-O	[CH3] (methyl radical) + CSc1ccc(C([O])=O)o1	88.6
C-S	COC(=O)c1cc[c]o1 + C[S]	93.6
C-H	[CH2]Sc1ccc(C(=O)OC)o1 + [H] (hydrogen atom)	95.6
C-O	C[O] (methoxy radical) + CSc1ccc([C]=O)o1	99.4
C-H	[CH2]OC(=O)c1ccc(SC)o1 + [H] (hydrogen atom)	99.6
C-C	CO[C]=O + CSc1cc[c]o1	113.1
C-H	COC(=O)c1[c]cc(SC)o1 + [H] (hydrogen atom)	120.4
C-H	COC(=O)c1c[c]c(SC)o1 + [H] (hydrogen atom)	120.6

**COCc1ccc(-c2ccco2)o1**

bond	radicals formed	enthalpy of homolysis (kcal/mol)
C-O	C[O] (methoxy radical) + [CH2]c1ccc(-c2ccco2)o1	66.6
C-H	CO[CH]c1ccc(-c2ccco2)o1 + [H] (hydrogen atom)	81.9
C-O	[CH3] (methyl radical) + [O]Cc1ccc(-c2ccco2)o1	84.5
C-H	[CH2]OCc1ccc(-c2ccco2)o1 + [H] (hydrogen atom)	96.5
C-C	[CH2]OC + [c]1ccc(-c2ccco2)o1	108.0
C-H	COCc1[c]cc(-c2ccco2)o1 + [H] (hydrogen atom)	119.9
C-H	COCc1ccc(-c2c[c]co2)o1 + [H] (hydrogen atom)	120.0
C-H	COCc1ccc(-c2cc[c]o2)o1 + [H] (hydrogen atom)	120.2
C-H	COCc1c[c]c(-c2ccco2)o1 + [H] (hydrogen atom)	120.7
C-H	COCc1ccc(-c2[c]cco2)o1 + [H] (hydrogen atom)	120.9
C-C	COCc1cc[c]o1 + [c]1ccco1	135.2

**COCc1ccc(-c2cccs2)o1**

bond	radicals formed	enthalpy of homolysis (kcal/mol)
C-O	C[O] (methoxy radical) + [CH2]c1ccc(-c2cccs2)o1	66.5
C-H	CO[CH]c1ccc(-c2cccs2)o1 + [H] (hydrogen atom)	81.8
C-O	[CH3] (methyl radical) + [O]Cc1ccc(-c2cccs2)o1	84.6
C-H	[CH2]OCc1ccc(-c2cccs2)o1 + [H] (hydrogen atom)	96.5
C-C	[CH2]OC + [c]1ccc(-c2cccs2)o1	107.9
C-H	COCc1ccc(-c2c[c]cs2)o1 + [H] (hydrogen atom)	115.6
C-H	COCc1ccc(-c2[c]ccs2)o1 + [H] (hydrogen atom)	116.7
C-H	COCc1ccc(-c2cc[c]s2)o1 + [H] (hydrogen atom)	117.9
C-H	COCc1[c]cc(-c2cccs2)o1 + [H] (hydrogen atom)	119.9
C-H	COCc1c[c]c(-c2cccs2)o1 + [H] (hydrogen atom)	120.1
C-C	COCc1cc[c]o1 + [c]1cccs1	132.1

**COCc1ccc(C#N)o1**

bond	radicals formed	enthalpy of homolysis (kcal/mol)
C-O	C[O] (methoxy radical) + [CH2]c1ccc(C#N)o1	67.9
C-H	CO[CH]c1ccc(C#N)o1 + [H] (hydrogen atom)	81.6
C-O	[CH3] (methyl radical) + N#Cc1ccc(C[O])o1	84.3
C-H	[CH2]OCc1ccc(C#N)o1 + [H] (hydrogen atom)	96.9
C-C	[CH2]OC + N#Cc1cc[c]o1	107.9
C-H	COCc1[c]cc(C#N)o1 + [H] (hydrogen atom)	120.5
C-H	COCc1c[c]c(C#N)o1 + [H] (hydrogen atom)	120.7
C-C	COCc1cc[c]o1 + [C]#N	138.3